Bond dissociation enthalpies (computed, gas phase, 298.15 K, machine-learned potential, ±2 kJ/mol)

**NC(=O)C1CC=CC(=O)C1**

bond: radicals formed | bond dissociation enthalpy (kJ/mol)
- C-H: NC(=O)C1CC=[C]C(=O)C1 + hydrogen atom ([H]) | 473
- N-H: [NH]C(=O)C1CC=CC(=O)C1 + hydrogen atom ([H]) | 471
- C-H: NC(=O)C1C[C]=CC(=O)C1 + hydrogen atom ([H]) | 454
- C-N: amino radical ([NH2]) + O=[C]C1CC=CC(=O)C1 | 416
- C-H: NC(=O)C1[CH]C(=O)C=CC1 + hydrogen atom ([H]) | 393
- C-H: NC(=O)[C]1CC=CC(=O)C1 + hydrogen atom ([H]) | 385
- C-C: N[C]=O + O=C1C=CC[CH]C1 | 358
- C-H: NC(=O)C1[CH]C=CC(=O)C1 + hydrogen atom ([H]) | 352

**CN(C)C=CCN(C)C**

- C-H: CN(C)C=[C]CN(C)C + hydrogen atom ([H]) | 462
- C-H: CN(C)[C]=CCN(C)C + hydrogen atom ([H]) | 447
- C-N: C[N]C + [CH]=CCN(C)C | 401
- C-C: [CH]=CN(C)C + [CH2]N(C)C | 392
- C-H: [CH2]N(C)CC=CN(C)C + hydrogen atom ([H]) | 387
- C-H: [CH2]N(C)C=CCN(C)C + hydrogen atom ([H]) | 380
- C-H: CN(C)[CH]C=CN(C)C + hydrogen atom ([H]) | 340
- C-N: C[N]CC=CN(C)C + methyl radical ([CH3]) | 333
- C-N: methyl radical ([CH3]) + C[N]C=CCN(C)C | 284
- C-N: [CH2]C=CN(C)C + C[N]C | 267

**C=CC1CC1NC(C)=O**

- C-H: [CH]=CC1CC1NC(C)=O + hydrogen atom ([H]) | 465
- C-C: vinyl radical ([CH]=C) + CC(=O)NC1[CH]C1 | 463
- C-H: C=CC1[CH]C1NC(C)=O + hydrogen atom ([H]) | 457
- C-H: C=[C]C1CC1NC(C)=O + hydrogen atom ([H]) | 448
- C-N: C=CC1[CH]C1 + CC([NH])=O | 431
- N-H: C=CC1CC1[N]C(C)=O + hydrogen atom ([H]) | 424
- C-H: C=CC1C[C]1NC(C)=O + hydrogen atom ([H]) | 416
- C-H: [CH2]C(=O)NC1CC1C=C + hydrogen atom ([H]) | 411
- C-H: C=C[C]1CC1NC(C)=O + hydrogen atom ([H]) | 401
- C-N: C=CC1CC1[NH] + acetyl radical (C[C]=O) | 380
- C-C: C=CC1CC1N[C]=O + methyl radical ([CH3]) | 368